**Geometry, computed (gas phase, Å, at the energy minimum)**

39
C13H17N9
C -0.2028 0.7273 -0.5334
H 0.9321 -4.6858 -2.9531
C 0.9850 1.7554 -0.6816
C -1.7255 -0.5033 2.6447
H -0.2730 3.5139 -0.9448
H 1.8984 0.8347 -2.4363
C 0.5118 3.1538 -0.2814
H -1.1695 -0.2357 4.6889
H -0.6734 -0.5335 -3.0330
C -0.1175 -1.1349 -2.3245
H 1.3535 3.8434 -0.3441
N -0.6086 0.6813 0.8645
H 0.1316 3.1724 0.7390
N 0.2503 -2.3384 -2.7076
C -2.7446 -1.3857 2.8967
C 0.1802 -0.6616 -1.0409
H 1.9593 1.4597 1.2657
H 0.1840 -0.1931 3.5604
N -3.5173 -1.9306 1.9380
H 1.6273 -4.8966 -1.3945
N -3.2920 -1.6194 0.6869
C 1.4494 1.7819 -2.1378
H 0.6286 2.0119 -2.8170
N 1.1931 -2.6532 -0.5287
C -0.8592 0.0980 3.7017
C -1.3260 1.2440 -1.3462
N -2.1241 1.7043 -2.0442
H -0.9100 1.1873 3.6736
N -2.3229 -0.7786 0.3462
C -1.5591 -0.2183 1.2824
H -2.9813 -1.6955 3.9064
H 0.1679 0.7713 1.4977
C 0.9100 -3.0516 -1.7756
N 0.8147 -1.4333 -0.1731
C 2.1708 1.3574 0.1996
H 2.2054 2.5580 -2.2526
H 2.9959 2.0355 -0.0174
H 2.5036 0.3390 0.0136
N 1.3542 -4.2811 -2.1383
SMILES: Cc1cnnnc1N[C@](C#N)(c1cnc(N)nn1)C(C)(C)C